Computed electron affinities of radicals (gas phase, 298.15 K, ±0.6 kcal/mol):

radical                                  anion                                     electron affinity (kcal/mol)
N#C[CH]Oc1cccc(Cl)c1                     N#C[CH-]Oc1cccc(Cl)c1                     43.5
CCC[C](C(=O)NC[N+](=O)[O-])c1ccccc1      CCC[C-](C(=O)NC[N+](=O)[O-])c1ccccc1      50.7
[CH2]C(=O)c1c(F)cc2ccccc2c1[N+](=O)[O-]  [CH2-]C(=O)c1c(F)cc2ccccc2c1[N+](=O)[O-]  58.3
CCCC(C(=O)[N]C[N+](=O)[O-])c1ccccc1      CCCC(C(=O)[N-]C[N+](=O)[O-])c1ccccc1      85.5
O=C([N]c1nccnn1)C12CCC(OC(F)(F)F)C1CNC2  O=C([N-]c1nccnn1)C12CCC(OC(F)(F)F)C1CNC2  89.4